## Bond lengths and angles, computed (isolated molecules, atoms numbered as in the SMILES, hydrogens last)

### O=C(Nc1ccccc1)[C@@H](O)[C@@]12CCC[C@@H]1CCNC2

| bond | length (Å) |
| --- | --- |
| O1=C2 | 1.219 |
| C2-N3 | 1.358 |
| N3-C4 | 1.402 |
| C4:C5 | 1.396 |
| C5:C6 | 1.392 |
| C6:C7 | 1.389 |
| C7:C8 | 1.391 |
| C8:C9 | 1.386 |
| C2-C10 | 1.540 |
| C10-O11 | 1.419 |
| C10-C12 | 1.540 |
| C12-C13 | 1.535 |
| C13-C14 | 1.534 |
| C14-C15 | 1.540 |
| C15-C16 | 1.542 |
| C16-C17 | 1.531 |
| C17-C18 | 1.522 |
| C18-N19 | 1.466 |
| N19-C20 | 1.469 |
| C9:C4 | 1.398 |
| C16-C12 | 1.551 |
| C20-C12 | 1.531 |
| N3-H21 | 1.010 |
| C5-H22 | 1.077 |
| C6-H23 | 1.081 |
| C7-H24 | 1.080 |
| C8-H25 | 1.081 |
| C9-H26 | 1.083 |
| C10-H27 | 1.094 |
| O11-H28 | 0.980 |
| C13-H29 | 1.087 |
| C13-H30 | 1.092 |
| C14-H31 | 1.090 |
| C14-H32 | 1.088 |
| C15-H33 | 1.089 |
| C15-H34 | 1.091 |
| C16-H35 | 1.094 |
| C17-H36 | 1.089 |
| C17-H37 | 1.092 |
| C18-H38 | 1.089 |
| C18-H39 | 1.098 |
| N19-H40 | 1.011 |
| C20-H41 | 1.092 |
| C20-H42 | 1.098 |

| angle | value (degrees) |
| --- | --- |
| O1-C2-N3 | 125.3 |
| O1-C2-C10 | 121.7 |
| N3-C2-C10 | 113.0 |
| C2-N3-C4 | 128.9 |
| N3-C4-C5 | 123.4 |
| N3-C4-C9 | 116.9 |
| C5-C4-C9 | 119.7 |
| C4-C5-C6 | 119.2 |
| C5-C6-C7 | 121.3 |
| C6-C7-C8 | 119.2 |
| C7-C8-C9 | 120.2 |
| C8-C9-C4 | 120.4 |
| C2-C10-O11 | 111.0 |
| C2-C10-C12 | 112.2 |

### O=C(Nc1ccccc1)[C@@H](O)[C@]12CCC[C@@H]1CCNC2

| bond | length (Å) |
| --- | --- |
| O1=C2 | 1.223 |
| C2-N3 | 1.353 |
| N3-C4 | 1.404 |
| C4:C5 | 1.398 |
| C5:C6 | 1.386 |
| C6:C7 | 1.391 |
| C7:C8 | 1.389 |
| C8:C9 | 1.392 |
| C2-C10 | 1.531 |
| C10-O11 | 1.409 |
| C10-C12 | 1.560 |
| C12-C13 | 1.534 |
| C13-C14 | 1.554 |
| C14-C15 | 1.546 |
| C15-C16 | 1.521 |
| C16-C17 | 1.517 |
| C17-C18 | 1.528 |
| C18-N19 | 1.471 |
| N19-C20 | 1.473 |
| C9:C4 | 1.395 |
| C16-C12 | 1.541 |
| C20-C12 | 1.525 |
| N3-H21 | 1.017 |
| C5-H22 | 1.083 |
| C6-H23 | 1.081 |
| C7-H24 | 1.080 |
| C8-H25 | 1.081 |
| C9-H26 | 1.077 |
| C10-H27 | 1.089 |
| O11-H28 | 0.969 |
| C13-H29 | 1.089 |
| C13-H30 | 1.092 |
| C14-H31 | 1.090 |
| C14-H32 | 1.086 |
| C15-H33 | 1.088 |
| C15-H34 | 1.090 |
| C16-H35 | 1.100 |
| C17-H36 | 1.091 |
| C17-H37 | 1.091 |
| C18-H38 | 1.099 |
| C18-H39 | 1.089 |
| N19-H40 | 1.013 |
| C20-H41 | 1.098 |
| C20-H42 | 1.090 |

| angle | value (degrees) |
| --- | --- |
| O1-C2-N3 | 125.9 |
| O1-C2-C10 | 119.7 |
| N3-C2-C10 | 114.4 |
| C2-N3-C4 | 128.6 |
| N3-C4-C5 | 116.6 |
| N3-C4-C9 | 123.6 |
| C5-C4-C9 | 119.8 |
| C4-C5-C6 | 120.4 |
| C5-C6-C7 | 120.1 |
| C6-C7-C8 | 119.3 |
| C7-C8-C9 | 121.3 |
| C8-C9-C4 | 119.1 |
| C2-C10-O11 | 106.8 |
| C2-C10-C12 | 112.8 |

### NCC/N=C/CC(N)=O

| bond | length (Å) |
| --- | --- |
| N1-C2 | 1.466 |
| C2-C3 | 1.521 |
| C3-N4 | 1.447 |
| N4=C5 | 1.268 |
| C5-C6 | 1.491 |
| C6-C7 | 1.528 |
| C7-N8 | 1.354 |
| C7=O9 | 1.217 |
| N1-H10 | 1.012 |
| N1-H11 | 1.013 |
| C2-H12 | 1.094 |
| C2-H13 | 1.089 |
| C3-H14 | 1.099 |
| C3-H15 | 1.090 |
| C5-H16 | 1.097 |
| C6-H17 | 1.088 |
| C6-H18 | 1.089 |
| N8-H19 | 1.004 |
| N8-H20 | 1.012 |

| angle | value (degrees) |
| --- | --- |
| N1-C2-C3 | 110.2 |
| C2-C3-N4 | 108.8 |
| C3-N4-C5 | 117.1 |
| N4-C5-C6 | 121.3 |
| C5-C6-C7 | 113.0 |
| C6-C7-N8 | 115.9 |
| C6-C7-O9 | 121.0 |
| N8-C7-O9 | 123.1 |

### NCC/N=C\CC(N)=O

| bond | length (Å) |
| --- | --- |
| N1-C2 | 1.467 |
| C2-C3 | 1.520 |
| C3-N4 | 1.452 |
| N4=C5 | 1.272 |
| C5-C6 | 1.506 |
| C6-C7 | 1.527 |
| C7-N8 | 1.352 |
| C7=O9 | 1.217 |
| N1-H10 | 1.011 |
| N1-H11 | 1.013 |
| C2-H12 | 1.093 |
| C2-H13 | 1.089 |
| C3-H14 | 1.093 |
| C3-H15 | 1.091 |
| C5-H16 | 1.089 |
| C6-H17 | 1.087 |
| C6-H18 | 1.088 |
| N8-H19 | 1.004 |
| N8-H20 | 1.014 |

| angle | value (degrees) |
| --- | --- |
| N1-C2-C3 | 108.9 |
| C2-C3-N4 | 107.9 |
| C3-N4-C5 | 120.7 |
| N4-C5-C6 | 129.7 |
| C5-C6-C7 | 114.0 |
| C6-C7-N8 | 115.7 |
| C6-C7-O9 | 121.1 |
| N8-C7-O9 | 123.1 |